# Calculated tautomeric equilibria (isolated molecules, 298.15 K, ±0.7 kcal/mol)

| tautomer A | tautomer B | ΔH (A to B) (kcal/mol) | ΔG (A to B) (kcal/mol) |
| --- | --- | --- | --- |
| C=Cc1cccc(C(=O)OCC(=N)O)c1 | C=Cc1cccc(C(=O)OCC(N)=O)c1 | -11.6 | -12.1 |
| C=Cc1cccc(C(=O)OC=C(N)O)c1 | C=Cc1cccc(C(=O)OCC(N)=O)c1 | -24.3 | -24.6 |
| C=Cc1cccc(C(=O)OCNC(=C)O)c1 | C=Cc1cccc(C(=O)OCNC(C)=O)c1 | -24.5 | -25.9 |
| C=Cc1cccc(C(=O)OCN=C(C)O)c1 | C=Cc1cccc(C(=O)OCNC(C)=O)c1 | -14.5 | -15.1 |
| C=Cc1cccc(C(=O)OCOC(=C)O)c1 | C=Cc1cccc(C(=O)OCOC(C)=O)c1 | -25.0 | -26.3 |
| C=Cc1cccc(C(=O)OC=[N+]([O-])O)c1 | C=Cc1cccc(C(=O)OC[N+](=O)[O-])c1 | -15.7 | -14.8 |
| C=C(O)c1cccc(C(=O)OC=C(C)O)c1 | CC(=O)COC(=O)c1cccc(C(C)=O)c1 | -21.0 | -21.4 |
| C=C(O)COC(=O)c1cccc(C(=C)O)c1 | CC(=O)COC(=O)c1cccc(C(C)=O)c1 | -23.1 | -24.3 |
| C=C(O)c1cccc(C(=O)OCC(C)=O)c1 | CC(=O)COC(=O)c1cccc(C(C)=O)c1 | -12.3 | -12.7 |
| C=C(O)COC(=O)c1cccc(C(C)=O)c1 | CC(=O)COC(=O)c1cccc(C(C)=O)c1 | -9.6 | -10.6 |
| C=C(O)COC(=O)c1cccc(C(C)C)c1 | CC(=O)COC(=O)c1cccc(C(C)C)c1 | -9.2 | -10.0 |
| CC(O)=COC(=O)c1cccc(C(C)C)c1 | CC(=O)COC(=O)c1cccc(C(C)C)c1 | -8.7 | -8.6 |